## Geometry, calculated (isolated molecules, Å, at the energy minimum)

### C=C(C)[C@H]1CC[C@H](CC(=O)O)C1=O, C10H14O3

27
C10H14O3
H 1.005 3.655 2.108
H 1.733 0.297 2.578
C 0.746 -0.218 -0.074
H 0.114 3.485 0.503
C 1.000 1.060 2.834
H 1.362 -2.285 -1.824
O -0.975 -2.489 0.111
C 0.321 -1.958 -1.856
H 1.463 1.802 3.481
C -1.152 0.170 -1.521
H -1.435 0.488 -2.523
O -0.452 -4.123 -1.327
C -1.002 1.345 -0.548
H -0.038 -2.145 -2.868
H -1.909 -0.521 -1.153
O 1.756 -0.701 0.375
H -0.428 2.140 -1.028
H -0.930 -4.625 -0.655
C -0.208 0.758 0.619
C 0.526 3.013 1.382
H 0.899 0.068 -2.146
C 0.451 1.696 1.591
H -0.877 0.091 1.179
C -0.440 -2.843 -0.908
H -1.955 1.764 -0.232
C 0.226 -0.490 -1.486
H 0.200 0.566 3.389

Rotational constants (GHz): 1.581, 0.494, 0.441

### C=C(C)[C@H]1CC[C@@H](CC(=O)O)C1=O, C10H14O3

27
C10H14O3
O 1.492 -1.579 -0.136
O 1.390 -3.468 -1.335
C -0.869 1.118 0.563
H -0.005 2.649 -0.751
C -0.075 0.658 -1.695
H -0.362 -0.328 2.901
H -0.844 1.292 3.366
H -0.259 -2.081 -2.685
O -1.546 -1.205 0.960
H 2.273 1.709 1.963
H -1.759 1.506 1.066
C -1.151 -0.349 0.208
H 0.842 0.789 3.574
C -0.644 1.771 -0.804
H -1.606 2.092 -1.208
C 0.281 1.201 1.547
H -0.168 0.885 -2.756
C -0.385 -1.944 -1.612
H 1.733 2.012 0.228
C 0.919 -2.269 -0.937
H 0.976 0.487 -1.465
C -0.901 -0.558 -1.283
H -1.103 -2.696 -1.281
H -1.894 -0.459 -1.738
C 1.486 1.671 1.223
H 2.208 -3.614 -0.842
C -0.030 0.710 2.929

Rotational constants (GHz): 1.189, 0.612, 0.559

### C=C(C)[C@H]1CC[C@H](CCO)C1=O, C10H16O2

28
C10H16O2
H -2.102 -1.895 -1.875
H 0.659 -1.582 -1.881
O -3.306 1.150 -1.184
H -1.285 -1.231 0.426
H 0.170 -2.798 -0.704
H 3.263 2.634 1.655
C -0.226 0.474 -0.141
H 0.265 1.112 2.530
H 3.201 2.194 -0.139
H 1.823 1.579 3.215
C 2.832 2.035 0.865
C 1.338 0.917 2.502
C 1.285 0.313 0.015
C 0.371 -1.737 -0.838
H 1.696 0.657 -0.942
C -0.845 -0.867 -0.514
C -3.271 -0.258 -1.172
H 2.469 -1.517 -0.203
O -0.824 1.514 0.030
H 1.496 -0.111 2.832
C 1.468 -1.208 0.088
H -2.559 1.466 -0.660
H -3.552 -0.653 -0.187
H -4.034 -0.582 -1.879
H 1.291 -1.558 1.106
C 1.878 1.138 1.119
H -1.572 -0.332 -2.476
C -1.931 -0.855 -1.586

Rotational constants (GHz): 1.615, 0.579, 0.481

### C=C(C)[C@H]1CC[C@@H](CCO)C1=O, C10H16O2

28
C10H16O2
H -0.461 -0.276 -2.847
H 0.290 -0.049 2.728
H 2.852 -1.146 2.456
O 1.249 0.009 2.798
H 1.361 -2.058 2.672
H -2.560 3.364 -0.872
H -2.134 -0.228 -1.111
C 0.232 -1.610 0.196
C -0.118 2.429 -0.143
C 0.192 -1.733 -1.332
H 0.176 2.051 0.837
C 1.633 -1.229 0.701
H 1.949 -0.275 0.274
C 1.790 -1.159 2.216
H -0.620 -2.398 -1.633
H 1.118 -2.135 -1.739
H 2.321 -1.991 0.326
C -1.306 1.681 -0.674
H 0.791 0.305 -1.756
H 0.745 2.325 -0.803
O -1.258 -0.247 1.559
H -0.342 3.489 -0.049
H -3.303 1.740 -1.353
H -0.084 -2.521 0.706
C -0.108 -0.310 -1.819
C -1.163 0.194 -0.827
C -0.792 -0.516 0.475
C -2.450 2.294 -0.985

Rotational constants (GHz): 1.341, 0.724, 0.584

### C=C(C)[C@H]1CC[C@@H](CF)C1=O, C9H13FO

24
C9H13FO
H 0.495 -2.485 -2.166
H 1.784 3.119 -0.503
H -1.886 -0.290 -0.377
H -0.646 -0.971 2.329
C -0.825 -0.262 1.518
C 0.519 0.242 0.992
H -1.595 1.866 0.228
H -2.261 -1.679 0.639
C -0.425 -2.054 -1.777
C -0.612 2.252 0.003
H -0.682 -1.164 -2.353
C 1.865 2.158 -0.000
C -1.466 -1.002 0.335
H -1.449 0.535 1.915
C 0.510 1.597 0.311
H -0.084 -2.656 0.231
H 2.433 1.471 -0.627
F -1.447 -2.977 -1.954
H 1.296 0.259 1.759
C -0.291 -1.727 -0.312
H 2.437 2.292 0.919
C 0.907 -0.819 -0.048
O 1.983 -0.927 -0.583
H -0.563 3.218 -0.480

Rotational constants (GHz): 1.786, 0.737, 0.650

### C=C(C)[C@H]1CC[C@H](N(C)C)C1=O, C10H17NO

29
C10H17NO
H 0.565 0.690 2.299
C 1.061 0.729 -0.385
H 2.691 0.685 -3.307
C -2.141 -2.347 1.046
H 2.040 -0.768 -2.522
H 3.273 0.217 -1.708
H -0.330 2.358 -0.093
N 1.387 1.113 -1.744
H 1.172 2.552 0.805
C -1.294 -1.327 1.749
C -0.879 -0.141 0.924
H -1.772 0.236 0.403
H -1.272 -2.329 3.594
H -2.402 -3.164 1.715
H -0.360 -0.727 3.557
C 0.434 1.825 0.476
H -1.617 -2.744 0.178
H -0.236 0.260 -2.841
H 0.535 1.690 -3.549
O 0.104 -1.453 -0.902
H 1.992 0.416 0.100
C -0.213 1.046 1.622
C -0.952 -1.463 3.032
H -3.063 -1.888 0.684
C 0.226 1.229 -2.613
C 0.097 -0.459 -0.216
C 2.395 0.254 -2.351
H -0.918 1.636 2.204
H -0.523 1.874 -2.157

Rotational constants (GHz): 1.742, 0.602, 0.519